## Enthalpies of isomers of C17H16O, computed (isolated molecules, 298.15 K, ±0.3 kcal/mol)

isomer: ΔH relative to the lowest isomer listed (kcal/mol)
Cc1ccc(/C=C/c2cccc([C@H]3CO3)c2)cc1: 0.0
Cc1ccc(/C=C\c2cccc([C@H]3CO3)c2)cc1: 2.2